Bond lengths and angles, calculated (gas phase, atoms numbered as in the SMILES, hydrogens last):

CCOc1cccc(OC)c1C(F)(F)F

bond	length (Å)
C1-C2	1.508
C2-O3	1.423
O3-C4	1.349
C4:C5	1.393
C5:C6	1.386
C6:C7	1.384
C7:C8	1.398
C8-O9	1.351
O9-C10	1.415
C8:C11	1.404
C11-C12	1.510
C12-F13	1.342
C12-F14	1.330
C12-F15	1.342
C11:C4	1.407
C1-H16	1.088
C1-H17	1.088
C1-H18	1.089
C2-H19	1.093
C2-H20	1.093
C5-H21	1.077
C6-H22	1.081
C7-H23	1.077
C10-H24	1.091
C10-H25	1.084
C10-H26	1.091

angle	value (degrees)
C1-C2-O3	106.9
C2-O3-C4	118.2
O3-C4-C5	123.2
O3-C4-C11	115.9
C5-C4-C11	121.0
C4-C5-C6	118.9
C5-C6-C7	121.5
C6-C7-C8	119.8
C7-C8-O9	122.1
C7-C8-C11	120.0
O9-C8-C11	117.9
C8-O9-C10	117.8
C8-C11-C12	124.2
C8-C11-C4	118.9

CCOc1cccc(OCC)n1

bond	length (Å)
C1-C2	1.508
C2-O3	1.430
O3-C4	1.347
C4:C5	1.392
C5:C6	1.387
C6:C7	1.387
C7:C8	1.392
C8-O9	1.347
O9-C10	1.430
C10-C11	1.508
C8:N12	1.328
N12:C4	1.328
C1-H13	1.088
C1-H14	1.088
C1-H15	1.089
C2-H16	1.090
C2-H17	1.090
C5-H18	1.078
C6-H19	1.081
C7-H20	1.078
C10-H21	1.090
C10-H22	1.090
C11-H23	1.088
C11-H24	1.088
C11-H25	1.089

angle	value (degrees)
C1-C2-O3	106.8
C2-O3-C4	117.0
O3-C4-C5	117.2
O3-C4-N12	118.8
C5-C4-N12	124.0
C4-C5-C6	117.1
C5-C6-C7	120.3
C6-C7-C8	117.1
C7-C8-O9	117.3
C7-C8-N12	124.0
O9-C8-N12	118.8
C8-O9-C10	116.9
O9-C10-C11	106.8
C8-N12-C4	117.5

CCOc1cccc(P(C)C)c1

bond	length (Å)
C1-C2	1.508
C2-O3	1.420
O3-C4	1.360
C4:C5	1.399
C5:C6	1.382
C6:C7	1.396
C7:C8	1.390
C8-P9	1.832
P9-C10	1.839
P9-C11	1.839
C8:C12	1.403
C12:C4	1.390
C1-H13	1.088
C1-H14	1.089
C1-H15	1.088
C2-H16	1.094
C2-H17	1.094
C5-H18	1.080
C6-H19	1.081
C7-H20	1.081
C10-H21	1.091
C10-H22	1.089
C10-H23	1.090
C11-H24	1.089
C11-H25	1.091
C11-H26	1.090
C12-H27	1.080

angle	value (degrees)
C1-C2-O3	107.4
C2-O3-C4	117.3
O3-C4-C5	115.5
O3-C4-C12	124.5
C5-C4-C12	120.0
C4-C5-C6	119.8
C5-C6-C7	120.4
C6-C7-C8	120.1
C7-C8-P9	117.9
C7-C8-C12	119.5
P9-C8-C12	122.6
C8-P9-C10	100.5
C8-P9-C11	100.5
C10-P9-C11	98.8

CCOc1cccc(S(N)(=O)=O)c1S(N)(=O)=O

bond	length (Å)
C1-C2	1.505
C2-O3	1.437
O3-C4	1.357
C4:C5	1.397
C5:C6	1.380
C6:C7	1.392
C7:C8	1.388
C8-S9	1.795
S9-N10	1.615
S9=O11	1.429
S9=O12	1.425
C8:C13	1.413
C13-S14	1.792
S14-N15	1.618
S14=O16	1.420
S14=O17	1.428
C13:C4	1.402
C1-H18	1.089
C1-H19	1.088
C1-H20	1.087
C2-H21	1.093
C2-H22	1.090
C5-H23	1.081
C6-H24	1.080
C7-H25	1.079
N10-H26	1.013
N10-H27	1.009
N15-H28	1.011
N15-H29	1.016

angle	value (degrees)
C1-C2-O3	107.2
C2-O3-C4	115.3
O3-C4-C5	119.2
O3-C4-C13	120.2
C5-C4-C13	120.5
C4-C5-C6	120.3
C5-C6-C7	119.9
C6-C7-C8	120.4
C7-C8-S9	114.3
C7-C8-C13	120.2
S9-C8-C13	124.8
C8-S9-N10	110.3
C8-S9-O11	105.8
C8-S9-O12	106.0

CCOc1cccc(Sc2nnno2)c1

bond	length (Å)
C1-C2	1.507
C2-O3	1.424
O3-C4	1.353
C4:C5	1.399
C5:C6	1.382
C6:C7	1.395
C7:C8	1.385
C8-S9	1.774
S9-C10	1.730
C10:N11	1.304
N11:N12	1.377
N12:N13	1.243
N13:O14	1.442
C8:C15	1.397
C15:C4	1.390
O14:C10	1.324
C1-H16	1.088
C1-H17	1.088
C1-H18	1.088
C2-H19	1.093
C2-H20	1.093
C5-H21	1.080
C6-H22	1.080
C7-H23	1.080
C15-H24	1.078

angle	value (degrees)
C1-C2-O3	107.1
C2-O3-C4	117.5
O3-C4-C5	115.7
O3-C4-C15	124.4
C5-C4-C15	119.9
C4-C5-C6	120.3
C5-C6-C7	120.6
C6-C7-C8	118.5
C7-C8-S9	118.9
C7-C8-C15	122.0
S9-C8-C15	119.1
C8-S9-C10	99.9
S9-C10-N11	129.5
S9-C10-O14	116.8

CCOc1cccc([N+](=O)[O-])n1

bond	length (Å)
C1-C2	1.506
C2-O3	1.438
O3-C4	1.336
C4:C5	1.406
C5:C6	1.376
C6:C7	1.400
C7:C8	1.374
C8-N9	1.487
N9=O10	1.224
N9-O11	1.215
C8:N12	1.323
N12:C4	1.320
C1-H13	1.089
C1-H14	1.088
C1-H15	1.088
C2-H16	1.089
C2-H17	1.089
C5-H18	1.079
C6-H19	1.080
C7-H20	1.076

angle	value (degrees)
C1-C2-O3	106.8
C2-O3-C4	116.5
O3-C4-C5	117.0
O3-C4-N12	119.7
C5-C4-N12	123.3
C4-C5-C6	118.0
C5-C6-C7	119.8
C6-C7-C8	115.9
C7-C8-N9	118.7
C7-C8-N12	126.5
N9-C8-N12	114.8
C8-N9-O10	116.4
C8-N9-O11	118.1
O10-N9-O11	125.5